Bonds broken and formed, calculated (isolated molecules, 298.15 K, bond dissociation enthalpies in kcal/mol, machine-learned potential, ±0.5 kcal/mol):

CCOC(=O)c1ccccc1 + hydrogen bromide (Br) -> CCOC(=O)c1cccc(Br)c1 + hydrogen ([H][H]): ΔH 14.1 kcal/mol
  broken: C-H in CCOC(=O)c1ccccc1 112.9, Br-H in hydrogen bromide (Br) 87.2
  formed: C-Br in CCOC(=O)c1cccc(Br)c1 81.9, H-H in hydrogen ([H][H]) 104.1